Calculated reaction enthalpies from bond strengths (isolated molecules, 298.15 K, bond dissociation enthalpies in kcal/mol, machine-learned potential, ±0.5 kcal/mol)

C=CCN(C)C=C + ammonia, N → C=CN + C=CN(C)C
Broken: C-C in C=CCN(C)C=C 90.8, N-H in ammonia, N 107.2
Formed: C-N in C=CN 102.1, C-H in C=CN(C)C 90.8
ΔH = 198.0 - 192.9 = 5.1 kcal/mol

C=CN(C)CB(O)O + hydrogen fluoride, F → fluoromethane, CF + C=CNCB(O)O
Broken: C-N in C=CN(C)CB(O)O 67.6, F-H in hydrogen fluoride, F 136.3
Formed: C-F in fluoromethane, CF 110.3, N-H in C=CNCB(O)O 84.6
ΔH = 203.9 - 194.9 = 9.0 kcal/mol